Bond strengths (calculated, isolated molecules, 298.15 K, from a machine-learned potential, ±0.5 kcal/mol)

NC(=O)c1ccc(F)s1

bond: radicals formed; bond dissociation enthalpy (kcal/mol)
C-F: NC(=O)c1cc[c]s1 + fluorine atom, [F]; 124.2
C-H: NC(=O)c1c[c]c(F)s1 + hydrogen atom, [H]; 117.8
C-H: NC(=O)c1[c]cc(F)s1 + hydrogen atom, [H]; 114.4
N-H: [NH]C(=O)c1ccc(F)s1 + hydrogen atom, [H]; 110.3
C-C: N[C]=O + Fc1cc[c]s1; 106.3
C-N: amino radical, [NH2] + O=[C]c1ccc(F)s1; 96.7

NCc1ccc(Br)s1

C-H: NCc1c[c]c(Br)s1 + hydrogen atom, [H]; 116.6
C-H: NCc1[c]cc(Br)s1 + hydrogen atom, [H]; 114.7
N-H: [NH]Cc1ccc(Br)s1 + hydrogen atom, [H]; 100.9
C-C: [CH2]N + Brc1cc[c]s1; 100.4
C-Br: NCc1cc[c]s1 + bromine atom, [Br]; 83.3
C-H: N[CH]c1ccc(Br)s1 + hydrogen atom, [H]; 79.0
C-N: amino radical, [NH2] + [CH2]c1ccc(Br)s1; 70.1

NCc1ccc(CN)s1

C-H: NCc1[c]cc(CN)s1 + hydrogen atom, [H]; 115.0
N-H: [NH]Cc1ccc(CN)s1 + hydrogen atom, [H]; 101.0
C-C: [CH2]N + NCc1cc[c]s1; 100.0
C-H: N[CH]c1ccc(CN)s1 + hydrogen atom, [H]; 79.2
C-N: amino radical, [NH2] + [CH2]c1ccc(CN)s1; 70.2